## Calculated enthalpies of isomers (isolated molecules, 298.15 K, ±0.7 kcal/mol)

### C14H14F3N

| isomer | enthalpy above the lowest of these (kcal/mol) |
| --- | --- |
| CC(C)(C)c1ccc2ccc(C(F)(F)F)cc2n1 | 0.0 |
| CC(C)(C)c1ccc2ccc(C(F)(F)F)nc2c1 | 3.3 |
| Cc1ccc(Cc2cc[nH]c2C(F)(F)F)cc1C | 10.6 |
| C#Cc1c(C(C)C)ccc2c1[C@H](C(F)(F)F)CN2 | 45.3 |
| C#C[C@H]1C[C@H](C(F)(F)F)CCCc2ncccc21 | 47.5 |
| FC(F)(F)c1ccc(/C=C/C=N/C2CCC2)cc1 | 49.0 |
| CC#C/C=C/N(C)Cc1ccc(C(F)(F)F)cc1 | 65.7 |
| CC#CCN(C)/C=C/c1ccc(C(F)(F)F)cc1 | 66.2 |

### C11H11NO2S

| isomer | enthalpy above the lowest of these (kcal/mol) |
| --- | --- |
| C=Cc1c[nH]c2cc(S(C)(=O)=O)ccc12 | 0.0 |
| C[S@](=O)/C=C(\O)Cc1ccc(C#N)cc1 | 12.0 |
| O=[N+]([O-])c1ccc([C@H]2C[C@@H]2/C=C\S)cc1 | 76.7 |